Enthalpies of isomers, computed (isolated molecules, 298.15 K, ±0.2 kcal/mol):

C10H14O2:

| isomer | enthalpy above the lowest of these (kcal/mol) |
| --- | --- |
| CC(=O)CC1=CCC[C@@H]1[C@H]1CO1 | 0.0 |
| CC(=O)CC1=CCC[C@@H]1[C@@H]1CO1 | 0.7 |

C8H11ClO:

| isomer | enthalpy above the lowest of these (kcal/mol) |
| --- | --- |
| C=C/C=C/[C@@H](CCl)OC=C | 0.0 |
| C=C/C=C\[C@@H](CCl)OC=C | 0.8 |

C9H13N3O2:

| isomer | enthalpy above the lowest of these (kcal/mol) |
| --- | --- |
| OCCc1cccc(NN/C=N\O)c1 | 0.0 |
| OCCc1cccc(NN/C=N/O)c1 | 3.1 |